Bonds broken and formed, calculated (isolated molecules, 298.15 K, bond dissociation enthalpies in kJ/mol, ±2 kJ/mol)

CCCCC(N)=O + ClCl → NC(=O)CCCl + CCCl; broken C-C in CCCCC(N)=O 372, Cl-Cl in ClCl 242; formed C-Cl in NC(=O)CCCl 354, C-Cl in CCCl 354; ΔH 614 - 708 = -94 kJ/mol

Cc1cocc1C(=O)O + O → O=C(O)c1cocc1CO + [H][H]; broken C-H in Cc1cocc1C(=O)O 382, O-H in O 496; formed C-O in O=C(O)c1cocc1CO 355, H-H in [H][H] 435; ΔH 878 - 790 = 88 kJ/mol

FCc1cccs1 + C → CF + Cc1cccs1; broken F-C in FCc1cccs1 397, C-H in C 438; formed F-C in CF 461, C-H in Cc1cccs1 364; ΔH 835 - 825 = 10 kJ/mol

NCNC(=O)CF + F → O=C(F)CF + NCN; broken C-N in NCNC(=O)CF 420, F-H in F 570; formed C-F in O=C(F)CF 502, N-H in NCN 418; ΔH 990 - 920 = 70 kJ/mol

CC(=O)CC(O)CN + Cl → NCC(O)Cl + CC(C)=O; broken C-C in CC(=O)CC(O)CN 339, Cl-H in Cl 431; formed C-Cl in NCC(O)Cl 354, C-H in CC(C)=O 403; ΔH 770 - 757 = 13 kJ/mol

CN1CCOC(C#N)C1 + Cl → N#CC1CN(Cl)CCO1 + C; broken N-C in CN1CCOC(C#N)C1 342, Cl-H in Cl 431; formed N-Cl in N#CC1CN(Cl)CCO1 238, C-H in C 438; ΔH 773 - 676 = 97 kJ/mol